**Geometry and vibrations, computed (isolated molecules, Å, at the energy minimum)**

NC(=O)CCCCCBr, C6H12BrNO

21
C6H12BrNO
N 0.94 -2.78 1.79
C 1.27 -1.54 1.35
O 1.50 -0.62 2.11
C 1.35 -1.38 -0.16
C 1.03 0.04 -0.60
C -0.43 0.40 -0.37
C -0.73 1.84 -0.73
C -2.17 2.25 -0.49
Br -3.40 1.31 -1.69
H 0.98 -2.96 2.77
H 0.83 -3.55 1.15
H 2.37 -1.65 -0.45
H 0.68 -2.09 -0.64
H 1.27 0.15 -1.66
H 1.67 0.72 -0.04
H -1.07 -0.26 -0.95
H -0.68 0.24 0.69
H -0.11 2.50 -0.12
H -0.47 2.03 -1.78
H -2.50 2.01 0.51
H -2.33 3.31 -0.69

Frequencies (harmonic, cm-1): 24, 30, 61, 80, 146, 185, 191, 245, 272, 348, 434, 487, 515, 584, 613, 657, 743, 794, 832, 894, 907, 990, 1049, 1062, 1078, 1097, 1118, 1164, 1190, 1255, 1273, 1300, 1312, 1334, 1346, 1387, 1422, 1427, 1472, 1480, 1486, 1488, 1506, 1628, 1767, 3020, 3030, 3036, 3047, 3063, 3078, 3082, 3099, 3103, 3165, 3609, 3751
Zero-point energy: 4.882 eV
Entropy at 298.15 K (vibrations below 60 cm^-1 counted as 60): 449.0 J/(mol K)
Rotational constants (GHz): 2.465, 0.338, 0.326

CNC(=S)NC1CC1, C5H10N2S

18
C5H10N2S
C 0.10 -1.74 2.27
N 0.19 -0.81 1.17
C 0.92 -1.06 0.07
S 1.89 -2.40 -0.11
N 0.81 -0.13 -0.93
C 0.22 1.16 -0.76
C -0.45 1.76 -1.95
C -1.29 1.26 -0.80
H -0.48 -1.28 3.06
H 1.10 -1.97 2.64
H -0.37 -2.67 1.97
H -0.45 -0.03 1.15
H 1.48 -0.25 -1.66
H 0.74 1.84 -0.09
H -0.36 2.82 -2.09
H -0.46 1.16 -2.85
H -1.83 0.34 -0.95
H -1.76 1.99 -0.16

Frequencies (harmonic, cm-1): 72, 91, 124, 154, 174, 252, 321, 369, 436, 496, 542, 598, 654, 778, 788, 843, 858, 970, 1019, 1058, 1086, 1089, 1140, 1161, 1190, 1207, 1208, 1239, 1284, 1375, 1405, 1462, 1467, 1483, 1511, 1517, 1536, 1581, 3049, 3122, 3125, 3149, 3149, 3159, 3242, 3256, 3625, 3629
Zero-point energy: 4.156 eV
Entropy at 298.15 K (vibrations below 60 cm^-1 counted as 60): 393.7 J/(mol K)
Rotational constants (GHz): 3.095, 1.048, 0.819

c1cc(CSC2CCC2)nc(Cc2ccc3cnnnc3c2)c1, C18H18N4S

41
C18H18N4S
C 1.24 0.21 3.65
C 2.20 0.74 2.81
C 2.42 0.11 1.58
C 3.42 0.66 0.60
S 2.87 2.20 -0.17
C 1.32 1.68 -0.93
C 0.72 2.72 -1.90
C -0.68 2.33 -1.38
C -0.00 1.72 -0.13
N 1.74 -0.96 1.19
C 0.80 -1.46 2.00
C 0.02 -2.62 1.44
C -0.89 -2.13 0.34
C -2.23 -1.79 0.64
C -3.06 -1.23 -0.30
C -2.56 -0.98 -1.59
C -3.27 -0.39 -2.65
N -2.73 -0.16 -3.83
N -1.42 -0.51 -4.05
N -0.71 -1.06 -3.14
C -1.23 -1.32 -1.89
C -0.40 -1.90 -0.92
C 0.52 -0.91 3.24
H 1.04 0.66 4.62
H 2.76 1.62 3.08
H 3.62 -0.09 -0.16
H 4.36 0.92 1.10
H 1.47 0.71 -1.41
H 0.99 3.73 -1.60
H 0.94 2.58 -2.96
H -1.39 3.13 -1.22
H -1.13 1.56 -2.01
H -0.38 0.78 0.26
H 0.07 2.45 0.68
H -0.56 -3.10 2.23
H 0.72 -3.35 1.03
H -2.61 -1.97 1.64
H -4.09 -0.98 -0.06
H -4.30 -0.09 -2.53
H 0.63 -2.13 -1.18
H -0.24 -1.35 3.87

Frequencies (harmonic, cm-1): 19, 30, 41, 46, 51, 83, 105, 114, 135, 162, 173, 199, 200, 235, 285, 310, 344, 353, 383, 395, 422, 435, 468, 482, 519, 535, 540, 555, 602, 648, 655, 692, 709, 722, 754, 760, 775, 779, 799, 812, 822, 848, 873, 877, 888, 904, 917, 925, 931, 938, 952, 957, 960, 988, 992, 998, 1005, 1010, 1033, 1045, 1103, 1111, 1149, 1160, 1164, 1169, 1178, 1203, 1204, 1231, 1247, 1251, 1254, 1255, 1268, 1268, 1281, 1289, 1294, 1298, 1304, 1307, 1347, 1374, 1423, 1437, 1457, 1469, 1477, 1486, 1486, 1493, 1510, 1520, 1579, 1620, 1625, 1640, 1667, 3060, 3061, 3063, 3064, 3070, 3077, 3118, 3119, 3128, 3128, 3141, 3161, 3175, 3185, 3193, 3196, 3208, 3210
Zero-point energy: 8.936 eV
Entropy at 298.15 K (vibrations below 60 cm^-1 counted as 60): 602.1 J/(mol K)
Rotational constants (GHz): 0.363, 0.214, 0.158

CCCC(=O)/N=C/CC#N, C7H10N2O

20
C7H10N2O
C 2.90 0.02 0.39
C 2.22 1.37 0.58
C 0.71 1.25 0.76
C -0.00 0.82 -0.50
O 0.47 0.84 -1.61
N -1.36 0.46 -0.27
C -1.74 -0.64 -0.77
C -3.17 -1.08 -0.65
C -3.28 -2.42 -0.09
N -3.34 -3.49 0.35
H 3.97 0.14 0.29
H 2.53 -0.48 -0.51
H 2.71 -0.63 1.24
H 2.63 1.87 1.46
H 2.42 2.01 -0.28
H 0.26 2.20 1.05
H 0.46 0.54 1.55
H -1.05 -1.31 -1.30
H -3.72 -0.37 -0.03
H -3.62 -1.09 -1.65

Frequencies (harmonic, cm-1): 28, 34, 81, 112, 119, 168, 215, 243, 288, 317, 355, 388, 493, 512, 614, 654, 775, 854, 875, 891, 920, 969, 1018, 1069, 1084, 1112, 1118, 1180, 1238, 1252, 1307, 1315, 1378, 1392, 1412, 1420, 1458, 1462, 1492, 1508, 1518, 1714, 1776, 2303, 3038, 3039, 3054, 3058, 3076, 3077, 3095, 3117, 3127, 3133
Zero-point energy: 4.417 eV
Entropy at 298.15 K (vibrations below 60 cm^-1 counted as 60): 440.0 J/(mol K)
Rotational constants (GHz): 2.762, 0.536, 0.496

CCCC(=O)/N=C\CC#N, C7H10N2O

20
C7H10N2O
C 2.25 -0.90 0.36
C 1.79 -0.13 1.60
C 0.28 0.05 1.64
C -0.24 1.01 0.61
O 0.45 1.78 -0.02
N -1.64 1.02 0.50
C -2.20 0.72 -0.60
C -1.49 0.30 -1.87
C -2.28 -0.67 -2.62
N -2.93 -1.44 -3.19
H 1.98 -0.36 -0.55
H 3.33 -1.03 0.36
H 1.79 -1.89 0.33
H 2.26 0.85 1.62
H 2.10 -0.67 2.49
H -0.24 -0.91 1.51
H -0.05 0.43 2.61
H -3.29 0.78 -0.65
H -0.51 -0.12 -1.65
H -1.34 1.18 -2.49

Frequencies (harmonic, cm-1): 17, 36, 43, 120, 131, 162, 199, 254, 298, 346, 366, 454, 474, 563, 612, 662, 745, 815, 876, 896, 917, 970, 994, 1061, 1071, 1101, 1112, 1174, 1233, 1253, 1305, 1316, 1378, 1401, 1417, 1427, 1447, 1458, 1492, 1508, 1517, 1722, 1766, 2304, 3035, 3038, 3057, 3062, 3078, 3096, 3116, 3117, 3124, 3134
Zero-point energy: 4.418 eV
Entropy at 298.15 K (vibrations below 60 cm^-1 counted as 60): 438.9 J/(mol K)
Rotational constants (GHz): 2.219, 0.689, 0.601

C[C@H](CNCc1ccccc1Cl)c1cccc(N(C)CF)c1, C18H22ClFN2

44
C18H22ClFN2
C -0.92 3.17 -1.46
C 0.14 2.71 -0.47
C 1.20 1.87 -1.17
N 2.27 1.53 -0.25
C 3.15 0.47 -0.73
C 2.45 -0.83 -1.07
C 2.33 -1.25 -2.40
C 1.65 -2.41 -2.74
C 1.06 -3.18 -1.74
C 1.17 -2.79 -0.41
C 1.86 -1.63 -0.10
Cl 1.97 -1.19 1.58
C -0.46 1.93 0.69
C -0.21 2.32 2.00
C -0.68 1.54 3.05
C -1.42 0.39 2.81
C -1.70 -0.00 1.50
N -2.47 -1.14 1.26
C -2.42 -2.23 2.23
C -2.90 -1.44 -0.04
F -1.90 -2.02 -0.84
C -1.19 0.77 0.44
H -1.42 2.32 -1.93
H -0.47 3.78 -2.25
H -1.69 3.77 -0.97
H 0.63 3.59 -0.05
H 1.62 2.44 -2.00
H 0.71 0.98 -1.61
H 1.87 1.23 0.63
H 3.66 0.82 -1.63
H 3.91 0.29 0.03
H 2.78 -0.64 -3.17
H 1.57 -2.71 -3.77
H 0.51 -4.08 -1.99
H 0.71 -3.38 0.38
H 0.37 3.21 2.20
H -0.48 1.83 4.07
H -1.79 -0.19 3.64
H -2.89 -3.10 1.79
H -1.39 -2.48 2.49
H -2.96 -1.97 3.14
H -3.21 -0.54 -0.55
H -3.71 -2.17 -0.00
H -1.32 0.43 -0.58

Frequencies (harmonic, cm-1): 10, 31, 34, 46, 51, 71, 80, 98, 129, 145, 162, 166, 178, 217, 223, 229, 252, 278, 294, 330, 349, 371, 394, 402, 434, 444, 474, 478, 499, 530, 533, 564, 605, 618, 651, 687, 715, 717, 740, 761, 792, 799, 848, 861, 881, 886, 895, 910, 919, 946, 961, 972, 984, 996, 1000, 1016, 1042, 1059, 1074, 1088, 1102, 1109, 1128, 1150, 1153, 1156, 1165, 1175, 1176, 1193, 1221, 1224, 1231, 1275, 1286, 1299, 1304, 1320, 1342, 1353, 1354, 1368, 1391, 1400, 1406, 1414, 1417, 1469, 1477, 1482, 1491, 1495, 1504, 1504, 1510, 1519, 1522, 1529, 1532, 1540, 1620, 1635, 1642, 1654, 2957, 3024, 3033, 3035, 3043, 3049, 3086, 3088, 3095, 3109, 3118, 3137, 3151, 3171, 3178, 3191, 3192, 3194, 3203, 3214, 3215, 3515
Zero-point energy: 10.052 eV
Entropy at 298.15 K (vibrations below 60 cm^-1 counted as 60): 635.7 J/(mol K)
Rotational constants (GHz): 0.305, 0.260, 0.204